Computed bond strengths (isolated molecules, 298.15 K, some bonds left out, ±0.02 eV)

**COC(=O)C1CCCC1NC(C)=O**

bond	radicals formed	bond dissociation enthalpy (eV)
N-H	COC(=O)C1CCCC1[N]C(C)=O + hydrogen atom ([H])	4.628
C-O	methoxy radical (C[O]) + CC(=O)NC1CCCC1[C]=O	4.373
C-H	[CH2]OC(=O)C1CCCC1NC(C)=O + hydrogen atom ([H])	4.325
C-H	[CH2]C(=O)NC1CCCC1C(=O)OC + hydrogen atom ([H])	4.264
C-H	COC(=O)C1CC[CH]C1NC(C)=O + hydrogen atom ([H])	4.260
C-N	COC(=O)C1CCCC1[NH] + acetyl radical (C[C]=O)	4.208
C-H	COC(=O)C1C[CH]CC1NC(C)=O + hydrogen atom ([H])	4.196
C-H	COC(=O)C1[CH]CCC1NC(C)=O + hydrogen atom ([H])	4.189
C-N	COC(=O)C1[CH]CCC1 + CC([NH])=O	4.102
C-C	CO[C]=O + CC(=O)NC1[CH]CCC1	3.983
C-H	COC(=O)C1CCC[C]1NC(C)=O + hydrogen atom ([H])	3.980
C-H	COC(=O)[C]1CCCC1NC(C)=O + hydrogen atom ([H])	3.887
C-C	COC(=O)C1CCCC1N[C]=O + methyl radical ([CH3])	3.833
C-O	methyl radical ([CH3]) + CC(=O)NC1CCCC1C([O])=O	3.826

**COC(=O)C1CCCC1OC**

bond	radicals formed	bond dissociation enthalpy (eV)
C-O	methoxy radical (C[O]) + COC1CCCC1[C]=O	4.367
C-H	[CH2]OC(=O)C1CCCC1OC + hydrogen atom ([H])	4.307
C-H	COC(=O)C1CC[CH]C1OC + hydrogen atom ([H])	4.268
C-H	COC(=O)C1[CH]CCC1OC + hydrogen atom ([H])	4.237
C-H	COC(=O)C1C[CH]CC1OC + hydrogen atom ([H])	4.233
C-H	[CH2]OC1CCCC1C(=O)OC + hydrogen atom ([H])	4.153
C-H	CO[C]1CCCC1C(=O)OC + hydrogen atom ([H])	4.125
C-C	CO[C]=O + COC1[CH]CCC1	3.996
C-H	COC(=O)[C]1CCCC1OC + hydrogen atom ([H])	3.992
C-O	methyl radical ([CH3]) + COC1CCCC1C([O])=O	3.787
C-O	COC(=O)C1[CH]CCC1 + methoxy radical (C[O])	3.671
C-O	COC(=O)C1CCCC1[O] + methyl radical ([CH3])	3.629

**COC(=O)C1CCCC1OC(C)=O**

bond	radicals formed	bond dissociation enthalpy (eV)
C-O	methoxy radical (C[O]) + CC(=O)OC1CCCC1[C]=O	4.400
C-O	COC(=O)C1CCCC1[O] + acetyl radical (C[C]=O)	4.359
C-H	[CH2]OC(=O)C1CCCC1OC(C)=O + hydrogen atom ([H])	4.330
C-H	COC(=O)C1CCC[C]1OC(C)=O + hydrogen atom ([H])	4.296
C-H	[CH2]C(=O)OC1CCCC1C(=O)OC + hydrogen atom ([H])	4.278
C-H	COC(=O)C1[CH]CCC1OC(C)=O + hydrogen atom ([H])	4.255
C-H	COC(=O)C1CC[CH]C1OC(C)=O + hydrogen atom ([H])	4.246
C-H	COC(=O)C1C[CH]CC1OC(C)=O + hydrogen atom ([H])	4.200
C-C	COC(=O)C1CCCC1O[C]=O + methyl radical ([CH3])	4.099
C-C	CO[C]=O + CC(=O)OC1[CH]CCC1	3.997
C-H	COC(=O)[C]1CCCC1OC(C)=O + hydrogen atom ([H])	3.996
C-O	methyl radical ([CH3]) + CC(=O)OC1CCCC1C([O])=O	3.846
C-O	COC(=O)C1[CH]CCC1 + CC([O])=O	3.839

**COC(=O)C1CCCC1OS(C)(=O)=O**

bond	radicals formed	bond dissociation enthalpy (eV)
C-H	[CH2]S(=O)(=O)OC1CCCC1C(=O)OC + hydrogen atom ([H])	4.559
C-O	methoxy radical (C[O]) + CS(=O)(=O)OC1CCCC1[C]=O	4.417
C-H	[CH2]OC(=O)C1CCCC1OS(C)(=O)=O + hydrogen atom ([H])	4.344
C-H	COC(=O)C1CC[CH]C1OS(C)(=O)=O + hydrogen atom ([H])	4.243
C-H	COC(=O)C1CCC[C]1OS(C)(=O)=O + hydrogen atom ([H])	4.229
C-H	COC(=O)C1[CH]CCC1OS(C)(=O)=O + hydrogen atom ([H])	4.209
C-H	COC(=O)C1C[CH]CC1OS(C)(=O)=O + hydrogen atom ([H])	4.195
C-C	CO[C]=O + CS(=O)(=O)OC1[CH]CCC1	3.975
C-H	COC(=O)[C]1CCCC1OS(C)(=O)=O + hydrogen atom ([H])	3.915
C-O	methyl radical ([CH3]) + CS(=O)(=O)OC1CCCC1C([O])=O	3.844
C-O	COC(=O)C1[CH]CCC1 + CS([O])(=O)=O	3.826
O-S	COC(=O)C1CCCC1[O] + C[S](=O)=O	3.579
C-S	COC(=O)C1CCCC1O[S](=O)=O + methyl radical ([CH3])	3.416

**COC(=O)C1CCCC1SC**

bond	radicals formed	bond dissociation enthalpy (eV)
C-O	methoxy radical (C[O]) + CSC1CCCC1[C]=O	4.338
C-H	[CH2]OC(=O)C1CCCC1SC + hydrogen atom ([H])	4.327
C-H	COC(=O)C1C[CH]CC1SC + hydrogen atom ([H])	4.220
C-H	COC(=O)C1[CH]CCC1SC + hydrogen atom ([H])	4.211
C-H	COC(=O)C1CC[CH]C1SC + hydrogen atom ([H])	4.184
C-H	[CH2]SC1CCCC1C(=O)OC + hydrogen atom ([H])	4.054
C-H	COC(=O)C1CCC[C]1SC + hydrogen atom ([H])	3.940
C-C	CO[C]=O + CSC1[CH]CCC1	3.930
C-H	COC(=O)[C]1CCCC1SC + hydrogen atom ([H])	3.823
C-O	methyl radical ([CH3]) + CSC1CCCC1C([O])=O	3.799
C-S	COC(=O)C1CCCC1[S] + methyl radical ([CH3])	3.231
C-S	COC(=O)C1[CH]CCC1 + C[S]	3.060

**COC(=O)C1CCCC1[N+](=O)[O-]**

bond	radicals formed	bond dissociation enthalpy (eV)
C-O	methoxy radical (C[O]) + O=[C]C1CCCC1[N+](=O)[O-]	4.383
C-H	[CH2]OC(=O)C1CCCC1[N+](=O)[O-] + hydrogen atom ([H])	4.326
C-H	COC(=O)C1C[CH]CC1[N+](=O)[O-] + hydrogen atom ([H])	4.253
C-H	COC(=O)C1CC[CH]C1[N+](=O)[O-] + hydrogen atom ([H])	4.236
C-H	COC(=O)C1[CH]CCC1[N+](=O)[O-] + hydrogen atom ([H])	4.229
C-H	COC(=O)C1CCC[C]1[N+](=O)[O-] + hydrogen atom ([H])	4.043
C-H	COC(=O)[C]1CCCC1[N+](=O)[O-] + hydrogen atom ([H])	3.926
C-C	CO[C]=O + O=[N+]([O-])C1[CH]CCC1	3.894
C-O	methyl radical ([CH3]) + [O]C(=O)C1CCCC1[N+](=O)[O-]	3.848
C-N	COC(=O)C1[CH]CCC1 + O=[N+][O-]	2.593

**COC1CCCC1Br**

bond	radicals formed	bond dissociation enthalpy (eV)
C-H	COC1[CH]CCC1Br + hydrogen atom ([H])	4.310
C-H	COC1C[CH]CC1Br + hydrogen atom ([H])	4.239
C-H	COC1CCC[C]1Br + hydrogen atom ([H])	4.183
C-H	[CH2]OC1CCCC1Br + hydrogen atom ([H])	4.144
C-H	COC1CC[CH]C1Br + hydrogen atom ([H])	4.131
C-O	methyl radical ([CH3]) + [O]C1CCCC1Br	3.600
C-O	methoxy radical (C[O]) + BrC1[CH]CCC1	3.517
C-Br	COC1[CH]CCC1 + bromine atom ([Br])	3.059

**COC1CCCC1C#N**

bond	radicals formed	bond dissociation enthalpy (eV)
C-C	COC1[CH]CCC1 + [C]#N	5.169
C-H	COC1CC[CH]C1C#N + hydrogen atom ([H])	4.304
C-H	COC1C[CH]CC1C#N + hydrogen atom ([H])	4.256
C-H	COC1[CH]CCC1C#N + hydrogen atom ([H])	4.255
C-H	[CH2]OC1CCCC1C#N + hydrogen atom ([H])	4.168
C-H	CO[C]1CCCC1C#N + hydrogen atom ([H])	4.116
C-H	COC1CCC[C]1C#N + hydrogen atom ([H])	3.869
C-O	methoxy radical (C[O]) + N#CC1[CH]CCC1	3.696
C-O	methyl radical ([CH3]) + N#CC1CCCC1[O]	3.627